# Geometry (calculated, gas phase, Å, at the energy minimum)

## N/C(=C/S)C1CC1, C5H9NS

16
C5H9NS
H -0.288 2.335 1.418
C -0.011 -0.760 -0.084
H -1.625 1.149 1.031
C 0.779 -1.742 0.388
H 0.485 -2.775 0.251
C -0.427 1.740 -0.724
H -1.406 -2.044 -0.781
C -0.685 1.593 0.743
C 0.303 0.677 0.060
H 1.343 0.873 0.266
H 3.100 -2.026 0.643
H -1.221 1.454 -1.396
H 0.161 2.580 -1.060
H -1.430 -0.558 -1.515
S 2.175 -1.442 1.416
N -1.255 -1.055 -0.656

Rotational constants (GHz): 3.725, 1.371, 1.090

## N/C(=C/c1ccccc1)C1CC1, C11H13N

25
C11H13N
C -2.137 -2.552 0.175
C -1.863 -2.544 1.538
C 0.481 2.951 -0.140
H -0.196 2.067 1.786
H 0.052 3.111 -1.119
C -0.188 -1.166 -0.252
N 2.245 1.160 -1.987
C 1.309 0.703 -1.055
H -1.527 -1.881 -1.768
C 0.091 -1.191 1.119
C 0.658 -0.465 -1.224
H -3.001 -3.082 -0.202
H -0.506 -1.872 3.059
H -1.015 1.380 0.314
H -2.509 -3.068 2.228
C 1.169 1.623 0.103
C -0.741 -1.866 2.004
H 0.891 3.830 0.333
H 2.254 0.656 -2.860
H 2.227 2.158 -2.125
H 2.030 1.668 0.757
H 0.771 -0.959 -2.185
C -1.306 -1.874 -0.708
H 0.974 -0.690 1.488
C -0.164 1.903 0.720

Rotational constants (GHz): 1.880, 0.595, 0.515

## NC(=O)/C(=C/C1CC1)C1CC1, C9H13NO

24
C9H13NO
C -0.228 -0.668 -0.505
H 1.003 0.759 1.535
H -0.070 1.047 -2.664
C -0.646 -0.429 0.747
C 0.921 0.808 -2.307
H 1.879 -0.755 -1.089
H 2.347 1.661 -0.832
H -1.899 1.202 2.505
C -1.074 -1.609 -1.312
H 0.590 1.977 -0.462
C 1.015 -0.100 -1.099
H -0.434 2.170 2.996
H 0.207 -1.454 -2.921
H 0.639 0.079 3.891
H -0.831 -0.880 3.399
H -1.581 -0.901 1.034
C 1.318 1.367 -0.974
O -2.130 -2.068 -0.910
C 0.027 0.368 1.775
C -0.198 -0.024 3.219
H 1.679 0.723 -3.071
H -1.140 -2.524 -3.117
N -0.559 -1.963 -2.523
C -0.835 1.217 2.688

Rotational constants (GHz): 1.518, 0.794, 0.560

## NC(=O)/C(=C\C1CC1)C1CC1, C9H13NO

24
C9H13NO
C 1.461 -1.088 -2.608
H 2.279 -2.412 -1.033
C -2.130 -1.067 1.079
C 2.470 -1.507 -1.590
O 1.602 2.124 0.242
H -0.880 -0.001 2.526
H -2.487 -1.733 1.849
H 2.034 0.654 -1.343
C 0.545 1.745 0.718
C -1.123 -0.030 1.470
C -2.546 0.376 1.145
H 0.066 3.538 1.525
N -0.221 2.577 1.482
C 1.575 -0.318 -1.309
C 0.505 -0.510 -0.326
C -0.001 0.359 0.566
H -3.191 0.685 1.955
H -1.165 2.335 1.713
H 0.588 -1.711 -2.740
H -2.051 -1.508 0.097
H 3.510 -1.297 -1.780
H 1.808 -0.592 -3.501
H -2.707 0.880 0.203
H 0.060 -1.502 -0.339

Rotational constants (GHz): 1.513, 0.789, 0.558